# Isomers (computed, isolated molecules, 298.15 K)

## C14H19ClN4O2 (±4 kJ/mol)

| isomer | enthalpy above the lowest of these (kJ/mol) |
| --- | --- |
| CC(=O)[C@H]1c2c(CN)cncc2C[C@@](N)(C(=O)CN)[C@@H]1Cl | 0.0 |
| CCOCc1ccnc(/C=C/[C@]2(Cl)CCN(/C=N/O)C2)n1 | 250.7 |

## C10H23BNO5PS (±3 kJ/mol)

| isomer | enthalpy above the lowest of these (kJ/mol) |
| --- | --- |
| COB(O)[C@]1(S(C)(=O)=O)CCNC[C@@H]1[P@@](C)CCO | 0.0 |
| CN(C)[C@]1(S(C)(=O)=O)CC[C@@](B(O)O)(P(C)C)OC1 | 3.7 |

## C7H8O6 (±2 kJ/mol)

| isomer | enthalpy above the lowest of these (kJ/mol) |
| --- | --- |
| CC(=O)O[C@H]1C[C@H](C(=O)O)C(=O)O1 | 0.0 |
| O=C(O)CC(=O)CC(=O)CC(=O)O | 34.6 |
| CC(=O)O[C@H]1C[C@H](C(=O)O)OC1=O | 36.2 |
| COC(=O)[C@H]1C[C@H](C(=O)O)C(=O)O1 | 37.9 |
| CC(=O)OC(=O)CC(=O)OC(C)=O | 37.9 |
| COC(=O)[C@H]1C[C@H](C(=O)O)OC1=O | 43.1 |
| CC(=O)CC(=O)OC(=O)CC(=O)O | 43.6 |
| O=C(O)CC(=O)CCC(=O)C(=O)O | 45.1 |
| CC(=O)OC(=O)CCC(=O)C(=O)O | 46.3 |
| COC(=O)/C(O)=C/C(=O)CC(=O)O | 92.8 |
| CC(=O)OCC(=O)OC(=O)CC=O | 104.7 |
| COC(=O)CC(=O)OC(=O)CC=O | 114.5 |

## C8H8N2O (±0.9 kJ/mol)

| isomer | enthalpy above the lowest of these (kJ/mol) |
| --- | --- |
| C=CO[C@H](/C=C\C#N)CC#N | 0.0 |
| C=CO[C@H](/C=C/C#N)CC#N | 2.2 |

## C11H14N2O2S (±3 kJ/mol)

| isomer | enthalpy above the lowest of these (kJ/mol) |
| --- | --- |
| CC(C)c1nc2ccc(S(C)(=O)=O)cc2[nH]1 | 0.0 |
| CSc1cccc(N[C@H](C=O)C(N)=O)c1C | 6.1 |
| O=C(Nc1ccccc1)N[C@H]1CCOCS1 | 16.6 |
| CC(C)c1ccc2nc(S(C)(=O)=O)[nH]c2c1 | 32.7 |
| CC(=O)c1cc([C@H](O)[C@H]2CNCS2)ccn1 | 60.0 |
| CN(C)c1cc2cccc(S(C)(=O)=O)c2[nH]1 | 67.2 |
| CN(C)c1ccc2c(S(C)(=O)=O)c[nH]c2c1 | 90.7 |
| CN(C)c1cccc2cc(S(C)(=O)=O)[nH]c12 | 97.1 |
| CN(C)c1c[nH]c2cc(S(C)(=O)=O)ccc12 | 97.7 |
| c1ccc(CN[C@]23OCO[C@H]2NCS3)cc1 | 118.6 |
| O=C(O[C@H]1CCCSCC1)c1ccnnc1 | 126.4 |
| C=C(SC)c1ccc(NC(C)=O)c(NO)c1 | 186.5 |

## C6H5F3O3 (±0.9 kJ/mol)

| isomer | enthalpy above the lowest of these (kJ/mol) |
| --- | --- |
| O=C[C@H](O)/C=C/C(=O)C(F)(F)F | 0.0 |
| O=C[C@H](O)/C=C\C(=O)C(F)(F)F | 1.7 |

## C5H12N2S (±0.8 kJ/mol)

| isomer | enthalpy above the lowest of these (kJ/mol) |
| --- | --- |
| C/N=C(\CS)N(C)C | 0.0 |
| C/N=C(/CS)N(C)C | 11.6 |

## C11H19N5O (±1.1 kJ/mol)

| isomer | enthalpy above the lowest of these (kJ/mol) |
| --- | --- |
| CN(C)[C@H]1[C@H](C(N)=O)C[C@@H]1N(C)c1c[nH]cn1 | 0.0 |
| CN(C)[C@@H]1[C@H](C(N)=O)C[C@H]1N(C)c1c[nH]cn1 | 5.1 |
| CN(C)[C@H]1[C@H](C(N)=O)C[C@H]1N(C)c1c[nH]cn1 | 28.1 |
| CN(C)[C@H]1[C@@H](C(N)=O)C[C@H]1N(C)c1c[nH]cn1 | 28.4 |